# Calculated bond strengths (isolated molecules, 298.15 K, machine-learned potential, ±2 kJ/mol)

## COCC1CC1C=CC(C)=O

{"bond": "C-O", "radicals_formed": "methoxy radical, C[O] + [CH2]C1CC1C=CC(C)=O", "bond_dissociation_enthalpy_kj_per_mol": 350.0}
{"bond": "C-O", "radicals_formed": "methyl radical, [CH3] + CC(=O)C=CC1CC1C[O]", "bond_dissociation_enthalpy_kj_per_mol": 351.4}
{"bond": "C-C", "radicals_formed": "COCC1CC1C=C[C]=O + methyl radical, [CH3]", "bond_dissociation_enthalpy_kj_per_mol": 353.9}
{"bond": "C-H", "radicals_formed": "COCC1C[C]1C=CC(C)=O + hydrogen atom, [H]", "bond_dissociation_enthalpy_kj_per_mol": 387.9}
{"bond": "C-H", "radicals_formed": "CO[CH]C1CC1C=CC(C)=O + hydrogen atom, [H]", "bond_dissociation_enthalpy_kj_per_mol": 388.5}
{"bond": "C-H", "radicals_formed": "[CH2]C(=O)C=CC1CC1COC + hydrogen atom, [H]", "bond_dissociation_enthalpy_kj_per_mol": 401.2}
{"bond": "C-C", "radicals_formed": "[CH2]OC + CC(=O)C=CC1[CH]C1", "bond_dissociation_enthalpy_kj_per_mol": 404.2}
{"bond": "C-H", "radicals_formed": "[CH2]OCC1CC1C=CC(C)=O + hydrogen atom, [H]", "bond_dissociation_enthalpy_kj_per_mol": 407.7}
{"bond": "C-C", "radicals_formed": "[CH]=CC1CC1COC + acetyl radical, C[C]=O", "bond_dissociation_enthalpy_kj_per_mol": 414.1}
{"bond": "C-H", "radicals_formed": "COC[C]1CC1C=CC(C)=O + hydrogen atom, [H]", "bond_dissociation_enthalpy_kj_per_mol": 447.3}
{"bond": "C-H", "radicals_formed": "COCC1CC1[C]=CC(C)=O + hydrogen atom, [H]", "bond_dissociation_enthalpy_kj_per_mol": 448.5}
{"bond": "C-H", "radicals_formed": "COCC1[CH]C1C=CC(C)=O + hydrogen atom, [H]", "bond_dissociation_enthalpy_kj_per_mol": 460.8}
{"bond": "C-H", "radicals_formed": "COCC1CC1C=[C]C(C)=O + hydrogen atom, [H]", "bond_dissociation_enthalpy_kj_per_mol": 469.5}
{"bond": "C-C", "radicals_formed": "COCC1[CH]C1 + [CH]=CC(C)=O", "bond_dissociation_enthalpy_kj_per_mol": 469.6}

## CC(=O)Nc1cc(CO)[nH]n1

{"bond": "C-O", "radicals_formed": "[CH2]c1cc(NC(C)=O)n[nH]1 + hydroxyl radical, [OH]", "bond_dissociation_enthalpy_kj_per_mol": 340.4}
{"bond": "C-H", "radicals_formed": "CC(=O)Nc1cc([CH]O)[nH]n1 + hydrogen atom, [H]", "bond_dissociation_enthalpy_kj_per_mol": 353.0}
{"bond": "C-N", "radicals_formed": "acetyl radical, C[C]=O + [NH]c1cc(CO)[nH]n1", "bond_dissociation_enthalpy_kj_per_mol": 353.4}
{"bond": "C-C", "radicals_formed": "methyl radical, [CH3] + O=[C]Nc1cc(CO)[nH]n1", "bond_dissociation_enthalpy_kj_per_mol": 371.8}
{"bond": "N-H", "radicals_formed": "CC(=O)NC1=N[N]C(CO)=C1 + hydrogen atom, [H]", "bond_dissociation_enthalpy_kj_per_mol": 408.5}
{"bond": "C-H", "radicals_formed": "[CH2]C(=O)Nc1cc(CO)[nH]n1 + hydrogen atom, [H]", "bond_dissociation_enthalpy_kj_per_mol": 409.9}
{"bond": "N-H", "radicals_formed": "CC(=O)[N]c1cc(CO)[nH]n1 + hydrogen atom, [H]", "bond_dissociation_enthalpy_kj_per_mol": 413.2}
{"bond": "O-H", "radicals_formed": "CC(=O)Nc1cc(C[O])[nH]n1 + hydrogen atom, [H]", "bond_dissociation_enthalpy_kj_per_mol": 440.2}
{"bond": "C-C", "radicals_formed": "CC(=O)Nc1c[c][nH]n1 + [CH2]O", "bond_dissociation_enthalpy_kj_per_mol": 449.1}
{"bond": "C-N", "radicals_formed": "CC([NH])=O + OCc1c[c]n[nH]1", "bond_dissociation_enthalpy_kj_per_mol": 488.7}
{"bond": "C-H", "radicals_formed": "CC(=O)Nc1[c]c(CO)[nH]n1 + hydrogen atom, [H]", "bond_dissociation_enthalpy_kj_per_mol": 509.5}

## COC1CCOCC1O

{"bond": "C-O", "radicals_formed": "methyl radical, [CH3] + [O]C1CCOCC1O", "bond_dissociation_enthalpy_kj_per_mol": 350.3}
{"bond": "C-O", "radicals_formed": "methoxy radical, C[O] + OC1[CH]CCOC1", "bond_dissociation_enthalpy_kj_per_mol": 369.5}
{"bond": "C-H", "radicals_formed": "COC1CCOC[C]1O + hydrogen atom, [H]", "bond_dissociation_enthalpy_kj_per_mol": 398.4}
{"bond": "C-H", "radicals_formed": "[CH2]OC1CCOCC1O + hydrogen atom, [H]", "bond_dissociation_enthalpy_kj_per_mol": 402.6}
{"bond": "C-H", "radicals_formed": "CO[C]1CCOCC1O + hydrogen atom, [H]", "bond_dissociation_enthalpy_kj_per_mol": 404.8}
{"bond": "C-H", "radicals_formed": "COC1C[CH]OCC1O + hydrogen atom, [H]", "bond_dissociation_enthalpy_kj_per_mol": 406.1}
{"bond": "C-H", "radicals_formed": "COC1CCO[CH]C1O + hydrogen atom, [H]", "bond_dissociation_enthalpy_kj_per_mol": 407.5}
{"bond": "C-O", "radicals_formed": "COC1[CH]COCC1 + hydroxyl radical, [OH]", "bond_dissociation_enthalpy_kj_per_mol": 412.6}
{"bond": "C-H", "radicals_formed": "COC1[CH]COCC1O + hydrogen atom, [H]", "bond_dissociation_enthalpy_kj_per_mol": 422.5}
{"bond": "O-H", "radicals_formed": "COC1CCOCC1[O] + hydrogen atom, [H]", "bond_dissociation_enthalpy_kj_per_mol": 440.3}

## c1cc2nocc2nn1

{"bond": "C-H", "radicals_formed": "[c]1cc2nocc2nn1 + hydrogen atom, [H]", "bond_dissociation_enthalpy_kj_per_mol": 468.8}
{"bond": "C-H", "radicals_formed": "[c]1cnnc2conc12 + hydrogen atom, [H]", "bond_dissociation_enthalpy_kj_per_mol": 472.0}
{"bond": "C-H", "radicals_formed": "[c]1onc2ccnnc12 + hydrogen atom, [H]", "bond_dissociation_enthalpy_kj_per_mol": 501.0}

## NCC=Cc1ccccc1

{"bond": "C-N", "radicals_formed": "amino radical, [NH2] + [CH2]C=Cc1ccccc1", "bond_dissociation_enthalpy_kj_per_mol": 278.2}
{"bond": "C-H", "radicals_formed": "N[CH]C=Cc1ccccc1 + hydrogen atom, [H]", "bond_dissociation_enthalpy_kj_per_mol": 306.8}
{"bond": "C-C", "radicals_formed": "[CH2]N + [CH]=Cc1ccccc1", "bond_dissociation_enthalpy_kj_per_mol": 391.9}
{"bond": "N-H", "radicals_formed": "[NH]CC=Cc1ccccc1 + hydrogen atom, [H]", "bond_dissociation_enthalpy_kj_per_mol": 419.7}
{"bond": "C-H", "radicals_formed": "NCC=[C]c1ccccc1 + hydrogen atom, [H]", "bond_dissociation_enthalpy_kj_per_mol": 431.2}
{"bond": "C-H", "radicals_formed": "NC[C]=Cc1ccccc1 + hydrogen atom, [H]", "bond_dissociation_enthalpy_kj_per_mol": 451.5}
{"bond": "C-H", "radicals_formed": "NCC=Cc1c[c]ccc1 + hydrogen atom, [H]", "bond_dissociation_enthalpy_kj_per_mol": 471.1}
{"bond": "C-H", "radicals_formed": "NCC=Cc1[c]cccc1 + hydrogen atom, [H]", "bond_dissociation_enthalpy_kj_per_mol": 472.0}
{"bond": "C-H", "radicals_formed": "NCC=Cc1cc[c]cc1 + hydrogen atom, [H]", "bond_dissociation_enthalpy_kj_per_mol": 472.7}
{"bond": "C-C", "radicals_formed": "[CH]=CCN + phenyl radical, [c]1ccccc1", "bond_dissociation_enthalpy_kj_per_mol": 487.7}

## C#CCC(=O)S

{"bond": "C-C", "radicals_formed": "C#C[CH2] + O=[C]S", "bond_dissociation_enthalpy_kj_per_mol": 285.6}
{"bond": "C-S", "radicals_formed": "C#CC[C]=O + sulfanyl radical, [SH]", "bond_dissociation_enthalpy_kj_per_mol": 313.5}
{"bond": "C-H", "radicals_formed": "C#C[CH]C(=O)S + hydrogen atom, [H]", "bond_dissociation_enthalpy_kj_per_mol": 354.1}
{"bond": "S-H", "radicals_formed": "C#CCC(=O)[S] + hydrogen atom, [H]", "bond_dissociation_enthalpy_kj_per_mol": 367.2}
{"bond": "C-C", "radicals_formed": "[C]#C + [CH2]C(=O)S", "bond_dissociation_enthalpy_kj_per_mol": 494.8}
{"bond": "C-H", "radicals_formed": "[C]#CCC(=O)S + hydrogen atom, [H]", "bond_dissociation_enthalpy_kj_per_mol": 560.1}

## COC(CCC#N)(OC)C1CC1

{"bond": "C-O", "radicals_formed": "methyl radical, [CH3] + COC([O])(CCC#N)C1CC1", "bond_dissociation_enthalpy_kj_per_mol": 351.1}
{"bond": "C-C", "radicals_formed": "[CH2]C(OC)(OC)C1CC1 + [CH2]C#N", "bond_dissociation_enthalpy_kj_per_mol": 353.1}
{"bond": "C-O", "radicals_formed": "methoxy radical, C[O] + CO[C](CCC#N)C1CC1", "bond_dissociation_enthalpy_kj_per_mol": 368.2}
{"bond": "C-C", "radicals_formed": "CO[C](OC)C1CC1 + [CH2]CC#N", "bond_dissociation_enthalpy_kj_per_mol": 371.5}
{"bond": "C-H", "radicals_formed": "COC(C[CH]C#N)(OC)C1CC1 + hydrogen atom, [H]", "bond_dissociation_enthalpy_kj_per_mol": 385.5}
{"bond": "C-H", "radicals_formed": "[CH2]OC(CCC#N)(OC)C1CC1 + hydrogen atom, [H]", "bond_dissociation_enthalpy_kj_per_mol": 402.7}
{"bond": "C-C", "radicals_formed": "CO[C](CCC#N)OC + [CH]1CC1", "bond_dissociation_enthalpy_kj_per_mol": 403.4}
{"bond": "C-H", "radicals_formed": "COC([CH]CC#N)(OC)C1CC1 + hydrogen atom, [H]", "bond_dissociation_enthalpy_kj_per_mol": 421.5}
{"bond": "C-H", "radicals_formed": "COC(CCC#N)(OC)[C]1CC1 + hydrogen atom, [H]", "bond_dissociation_enthalpy_kj_per_mol": 450.2}
{"bond": "C-H", "radicals_formed": "COC(CCC#N)(OC)C1[CH]C1 + hydrogen atom, [H]", "bond_dissociation_enthalpy_kj_per_mol": 456.0}
{"bond": "C-C", "radicals_formed": "[CH2]CC(OC)(OC)C1CC1 + [C]#N", "bond_dissociation_enthalpy_kj_per_mol": 507.7}